**Calculated vibrations (isolated molecules, harmonic)**

c1cc([C@H]2CO2)ccc1[C@H]1CO1, C10H10O2

Frequencies (harmonic, cm-1): 55, 58, 101, 128, 191, 229, 310, 326, 413, 470, 473, 561, 571, 640, 717, 747, 800, 838, 861, 862, 871, 909, 910, 965, 995, 1009, 1011, 1037, 1101, 1103, 1122, 1156, 1156, 1174, 1175, 1194, 1226, 1236, 1281, 1283, 1329, 1335, 1412, 1430, 1464, 1526, 1529, 1562, 1628, 1669, 3107, 3108, 3136, 3136, 3169, 3185, 3186, 3201, 3205, 3207
Zero-point energy: 111.2 kcal/mol
Entropy at 298.15 K (vibrations below 60 cm^-1 counted as 60): 415.1 J/(mol K)
Rotational constants (GHz): 3.037, 0.452, 0.415

c1cc([C@@H]2CO2)ccc1[C@H]1CO1, C10H10O2

Frequencies (harmonic, cm-1): 42, 73, 92, 142, 180, 212, 322, 351, 413, 431, 472, 570, 586, 644, 704, 747, 803, 844, 858, 867, 868, 907, 910, 972, 991, 1009, 1013, 1037, 1101, 1102, 1122, 1155, 1156, 1175, 1175, 1193, 1228, 1231, 1279, 1284, 1329, 1337, 1406, 1431, 1464, 1526, 1528, 1562, 1627, 1669, 3107, 3107, 3137, 3137, 3172, 3174, 3197, 3198, 3206, 3206
Zero-point energy: 111.2 kcal/mol
Entropy at 298.15 K (vibrations below 60 cm^-1 counted as 60): 419.3 J/(mol K)
Rotational constants (GHz): 3.555, 0.434, 0.408